Reaction enthalpies from bond strengths, computed (gas phase, 298.15 K, bond dissociation enthalpies in kJ/mol, machine-learned potential, ±2 kJ/mol)

CC(CCO)C(C)(C)C + ClCl → CC(CC(O)Cl)C(C)(C)C + Cl: ΔH -148.1 kJ/mol
  broken: C-H in CC(CCO)C(C)(C)C 394.2, Cl-Cl in ClCl 242.0
  formed: C-Cl in CC(CC(O)Cl)C(C)(C)C 353.2, H-Cl in Cl 431.1

CC(CCO)C(N)=O + N → CC(CCN)C(N)=O + O: ΔH -14.3 kJ/mol
  broken: C-O in CC(CCO)C(N)=O 402.3, N-H in N 448.6
  formed: C-N in CC(CCN)C(N)=O 368.8, O-H in O 496.4

CC(CCO)C1CC1 + F → OCF + CC(C)C1CC1: ΔH 18.9 kJ/mol
  broken: C-C in CC(CCO)C1CC1 362.1, F-H in F 570.3
  formed: C-F in OCF 487.8, C-H in CC(C)C1CC1 425.7

CC(CCO)N(C)C + S → OCCS + CCN(C)C: ΔH 27.4 kJ/mol
  broken: C-C in CC(CCO)N(C)C 351.5, S-H in S 380.5
  formed: C-S in OCCS 320.0, C-H in CCN(C)C 384.6